## Tautomeric equilibria (computed, gas phase, 298.15 K, from a machine-learned potential, ±0.6 kcal/mol)

tautomer A              tautomer B                 ΔH (A to B) (kcal/mol)  ΔG (A to B) (kcal/mol)
CC1Nc2ncc(S)nc2C2CCC12  CC1NC2=NCC(=S)N=C2C2CCC12  22.9                    23.1
CC1Nc2ncc(S)nc2C2CCC12  CC1N=C2NC=C(S)N=C2C2CCC12  16.8                    16.7
CC1Nc2ncc(S)nc2C2CCC12  CC1N=C2NCC(=S)N=C2C2CCC12  27.0                    27.2
CC1Nc2ncc(S)nc2C2CCC12  CC1N=C2NC=C(S)NC2=C2CCC21  27.6                    26.8